# Conformers, calculated (isolated molecules, atoms numbered as in the SMILES, hydrogens last, ±0.4 kJ/mol)

## CCOc1ncc(C)nc1SCBr

conformer: shape, ΔE (kJ/mol)
- 1: C1-C2-O3-C4 -179°; C2-O3-C4-N5 0°; N9-C10-S11-C12 5°; C10-S11-C12-Br13 80°, 0.0
- 2: C1-C2-O3-C4 80°; C2-O3-C4-N5 2°; N9-C10-S11-C12 -5°; C10-S11-C12-Br13 -80°, 1.8
- 3: C1-C2-O3-C4 -82°; C2-O3-C4-N5 -1°; N9-C10-S11-C12 -4°; C10-S11-C12-Br13 -80°, 2.0
- 4: C1-C2-O3-C4 180°; C2-O3-C4-N5 0°; N9-C10-S11-C12 0°; C10-S11-C12-Br13 -180°, 10.4
- 5: C1-C2-O3-C4 -81°; C2-O3-C4-N5 -2°; N9-C10-S11-C12 0°; C10-S11-C12-Br13 -180°, 12.3

## CC[C@]1(Cl)O[C@H](CN)[C@@H](O)[C@H](Cl)[C@H]1[Si](C)(C)C[Si](C)(C)C

- 1: C1-C2-C3-Cl4 62°; O5-C6-C7-N8 -62°; C6-C7-N8-H30 51°; C6-C9-O10-H33 173°; C11-C13-Si14-C15 151°; C2 on C3 equatorial; Cl4 on C3 axial; C7 on C6 equatorial; O10 on C9 equatorial; Cl12 on C11 equatorial; Si14 on C13 equatorial, 0.0
- 2: C1-C2-C3-Cl4 -173°; O5-C6-C7-N8 64°; C6-C7-N8-H30 -63°; C6-C9-O10-H33 174°; C11-C13-Si14-C15 30°; C2 on C3 equatorial; Cl4 on C3 axial; C7 on C6 equatorial; O10 on C9 equatorial; Cl12 on C11 equatorial; Si14 on C13 equatorial, 1.4
- 3: C1-C2-C3-Cl4 -173°; O5-C6-C7-N8 65°; C6-C7-N8-H30 -64°; C6-C9-O10-H33 174°; C11-C13-Si14-C15 154°; C2 on C3 equatorial; Cl4 on C3 axial; C7 on C6 equatorial; O10 on C9 equatorial; Cl12 on C11 equatorial; Si14 on C13 equatorial, 2.1
- 4: C1-C2-C3-Cl4 -176°; O5-C6-C7-N8 -59°; C6-C7-N8-H30 -171°; C6-C9-O10-H33 180°; C11-C13-Si14-C15 -98°; C2 on C3 equatorial; Cl4 on C3 axial; C7 on C6 equatorial; O10 on C9 equatorial; Cl12 on C11 equatorial; Si14 on C13 equatorial, 4.5
- 5: C1-C2-C3-Cl4 63°; O5-C6-C7-N8 163°; C6-C7-N8-H30 -65°; C6-C9-O10-H33 174°; C11-C13-Si14-C15 -95°; C2 on C3 equatorial; Cl4 on C3 axial; C7 on C6 equatorial; O10 on C9 equatorial; Cl12 on C11 equatorial; Si14 on C13 equatorial; hydrogen bond N8-H···O10 2.26 Å, 5.7